Conformers (calculated, isolated molecules, atoms numbered as in the SMILES, hydrogens last, ±0.4 kJ/mol)

**NCC/C=N\CCN**

conformer	shape	relative energy (kJ/mol)
1	H9-N1-C2-C3 176°; N1-C2-C3-C4 64°; C2-C3-C4-N5 -110°; C4-N5-C6-C7 -179°; N5-C6-C7-N8 -60°	0.0
2	H9-N1-C2-C3 176°; N1-C2-C3-C4 -64°; C2-C3-C4-N5 178°; C4-N5-C6-C7 -180°; N5-C6-C7-N8 -62°	0.2
3	H9-N1-C2-C3 66°; N1-C2-C3-C4 63°; C2-C3-C4-N5 -176°; C4-N5-C6-C7 178°; N5-C6-C7-N8 -59°	1.6
4	H9-N1-C2-C3 177°; N1-C2-C3-C4 -175°; C2-C3-C4-N5 -100°; C4-N5-C6-C7 173°; N5-C6-C7-N8 -63°	2.5
5	H9-N1-C2-C3 -65°; N1-C2-C3-C4 -174°; C2-C3-C4-N5 -102°; C4-N5-C6-C7 174°; N5-C6-C7-N8 63°	3.2

**NCC/C=N\CCO**

conformer	shape	relative energy (kJ/mol)
1	H9-N1-C2-C3 175°; N1-C2-C3-C4 -63°; C2-C3-C4-N5 170°; C4-N5-C6-C7 169°; N5-C6-C7-O8 55°; hydrogen bond O8-H···N5 2.25 Å	0.0
2	H9-N1-C2-C3 -56°; N1-C2-C3-C4 65°; C2-C3-C4-N5 -115°; C4-N5-C6-C7 167°; N5-C6-C7-O8 56°; hydrogen bond O8-H···N5 2.27 Å	1.2
3	H9-N1-C2-C3 175°; N1-C2-C3-C4 -175°; C2-C3-C4-N5 -101°; C4-N5-C6-C7 163°; N5-C6-C7-O8 56°; hydrogen bond O8-H···N5 2.25 Å	2.9
4	H9-N1-C2-C3 169°; N1-C2-C3-C4 60°; C2-C3-C4-N5 94°; C4-N5-C6-C7 180°; N5-C6-C7-O8 57°; hydrogen bond O8-H···N5 2.29 Å	4.0
5	H9-N1-C2-C3 -70°; N1-C2-C3-C4 -64°; C2-C3-C4-N5 -114°; C4-N5-C6-C7 171°; N5-C6-C7-O8 56°; hydrogen bond O8-H···N5 2.25 Å	4.4

**NCC/C=N/Cc1ccccc1**

conformer	shape	relative energy (kJ/mol)
1	H13-N1-C2-C3 172°; N1-C2-C3-C4 68°; C2-C3-C4-N5 4°; C4-N5-C6-C7 124°; N5-C6-C7-C8 50°	0.0
2	H13-N1-C2-C3 58°; N1-C2-C3-C4 65°; C2-C3-C4-N5 0°; C4-N5-C6-C7 -120°; N5-C6-C7-C8 125°	3.2
3	H13-N1-C2-C3 175°; N1-C2-C3-C4 55°; C2-C3-C4-N5 -122°; C4-N5-C6-C7 -112°; N5-C6-C7-C8 43°	4.3
4	H13-N1-C2-C3 -54°; N1-C2-C3-C4 66°; C2-C3-C4-N5 -100°; C4-N5-C6-C7 -116°; N5-C6-C7-C8 -54°	4.7
5	H13-N1-C2-C3 63°; N1-C2-C3-C4 176°; C2-C3-C4-N5 114°; C4-N5-C6-C7 -122°; N5-C6-C7-C8 -50°	8.9

**NCC/N=C/CC1CC1**

conformer	shape	relative energy (kJ/mol)
1	H10-N1-C2-C3 -66°; N1-C2-C3-N4 64°; C2-C3-N4-C5 -117°; N4-C5-C6-C7 -114°; C5-C6-C7-C8 151°	0.0
2	H10-N1-C2-C3 -176°; N1-C2-C3-N4 -64°; C2-C3-N4-C5 121°; N4-C5-C6-C7 119°; C5-C6-C7-C8 150°	1.1
3	H10-N1-C2-C3 51°; N1-C2-C3-N4 -60°; C2-C3-N4-C5 -126°; N4-C5-C6-C7 -119°; C5-C6-C7-C8 -152°	3.2
4	H10-N1-C2-C3 57°; N1-C2-C3-N4 -64°; C2-C3-N4-C5 -131°; N4-C5-C6-C7 -122°; C5-C6-C7-C8 152°	3.2
5	H10-N1-C2-C3 174°; N1-C2-C3-N4 -62°; C2-C3-N4-C5 -125°; N4-C5-C6-C7 -2°; C5-C6-C7-C8 -157°	4.0